Geometry (computed, gas phase, Å, at the energy minimum)

C[P@](CC(C)(C)C)c1ncc(O[C@H](CCO)[Si](C)(C)C)[nH]1, C15H31N2O2PSi:

52
C[P@](CC(C)(C)C)c1ncc(O[C@H](CCO)[Si](C)(C)C)[nH]1
C 3.56 -2.33 -0.38
P 2.69 -1.27 0.84
C 2.37 -2.59 2.11
C 1.76 -2.13 3.44
C 2.75 -1.24 4.20
C 1.47 -3.38 4.28
C 0.46 -1.37 3.22
C 1.06 -1.22 0.04
N 0.36 -2.23 -0.44
C -0.81 -1.69 -0.92
C -0.81 -0.34 -0.71
O -1.78 0.57 -0.95
C -1.35 1.81 -1.60
C -1.68 2.97 -0.68
C -1.05 2.86 0.69
O 0.37 2.75 0.64
Si -2.21 1.84 -3.29
C -4.05 1.82 -3.01
C -1.69 3.39 -4.20
C -1.67 0.32 -4.23
N 0.38 -0.04 -0.10
H 3.72 -1.76 -1.30
H 2.97 -3.22 -0.62
H 4.53 -2.62 0.02
H 1.73 -3.34 1.64
H 3.34 -3.06 2.30
H 2.32 -0.93 5.15
H 2.99 -0.35 3.62
H 3.68 -1.78 4.40
H 1.07 -3.10 5.25
H 0.75 -4.02 3.78
H 2.39 -3.95 4.44
H -0.02 -1.15 4.18
H 0.64 -0.41 2.72
H -0.24 -1.95 2.61
H -1.57 -2.29 -1.37
H -0.26 1.76 -1.74
H -2.76 3.05 -0.56
H -1.35 3.90 -1.17
H -1.34 3.70 1.32
H -1.39 1.95 1.18
H 0.74 3.57 0.31
H -4.33 0.98 -2.38
H -4.39 2.74 -2.51
H -4.59 1.74 -3.95
H -0.61 3.43 -4.33
H -2.14 3.42 -5.19
H -2.00 4.29 -3.67
H -2.16 0.26 -5.20
H -1.91 -0.58 -3.67
H -0.59 0.32 -4.40
H 0.68 0.88 0.20

Rotational constants (GHz): 0.490, 0.123, 0.115

C[P@](CC(C)(C)C)c1ncc(O[C@@H](CCO)[Si](C)(C)C)[nH]1, C15H31N2O2PSi:

52
C[P@](CC(C)(C)C)c1ncc(O[C@@H](CCO)[Si](C)(C)C)[nH]1
C 1.72 0.93 4.35
P 1.78 -0.43 3.11
C 3.40 0.02 2.33
C 3.95 -0.96 1.28
C 5.22 -0.35 0.70
C 4.30 -2.30 1.94
C 2.95 -1.19 0.15
C 0.66 0.29 1.88
N 0.71 1.49 1.34
C -0.30 1.54 0.40
C -0.97 0.34 0.38
O -2.01 -0.17 -0.30
C -2.27 0.43 -1.60
C -1.64 -0.41 -2.69
C -0.13 -0.59 -2.56
O 0.57 0.64 -2.61
Si -4.16 0.62 -1.71
C -4.67 1.80 -0.35
C -4.59 1.30 -3.39
C -4.93 -1.06 -1.45
N -0.36 -0.44 1.32
H 1.91 1.89 3.88
H 0.75 0.94 4.83
H 2.48 0.74 5.12
H 3.29 1.01 1.90
H 4.11 0.09 3.15
H 5.68 -1.02 -0.03
H 5.96 -0.15 1.48
H 5.01 0.59 0.20
H 4.70 -2.99 1.20
H 3.42 -2.76 2.39
H 5.05 -2.16 2.72
H 3.40 -1.80 -0.63
H 2.63 -0.25 -0.29
H 2.06 -1.71 0.51
H -0.50 2.44 -0.16
H -1.82 1.43 -1.62
H -2.10 -1.40 -2.70
H -1.85 0.06 -3.65
H 0.24 -1.19 -3.39
H 0.11 -1.13 -1.64
H 0.57 1.01 -1.72
H -4.34 1.43 0.62
H -4.25 2.79 -0.51
H -5.76 1.90 -0.32
H -4.34 0.60 -4.18
H -4.06 2.24 -3.59
H -5.66 1.51 -3.45
H -6.02 -0.98 -1.45
H -4.65 -1.76 -2.24
H -4.62 -1.48 -0.49
H -0.61 -1.39 1.54

Rotational constants (GHz): 0.499, 0.123, 0.109

C[Si](C)(C)[C@H](CO)Cc1snnc1F, C8H15FN2OSSi:

29
C[Si](C)(C)[C@H](CO)Cc1snnc1F
C 2.09 1.62 -1.01
Si 1.42 -0.10 -0.72
C 0.89 -0.84 -2.35
C 2.74 -1.17 0.07
C -0.05 0.05 0.47
C -0.34 -1.24 1.22
O -0.70 -2.23 0.26
C -1.30 0.57 -0.27
C -2.45 0.83 0.65
S -3.82 -0.14 0.85
N -4.49 0.84 2.04
N -3.73 1.86 2.29
C -2.61 1.86 1.53
F -1.75 2.85 1.69
H 2.45 2.07 -0.08
H 2.93 1.60 -1.71
H 1.33 2.28 -1.43
H 0.42 -1.82 -2.19
H 1.75 -0.97 -3.01
H 0.17 -0.20 -2.86
H 2.39 -2.19 0.21
H 3.03 -0.78 1.05
H 3.63 -1.20 -0.55
H 0.24 0.79 1.22
H -1.17 -1.10 1.93
H 0.54 -1.55 1.79
H -0.96 -3.03 0.72
H -1.59 -0.15 -1.03
H -1.05 1.50 -0.78

Rotational constants (GHz): 0.974, 0.312, 0.272

CN(C)CC(=O)Nc1cccc(C=O)c1, C11H14N2O2:

29
CN(C)CC(=O)Nc1cccc(C=O)c1
C -2.04 0.73 -2.25
N -0.96 -0.21 -2.51
C -1.24 -0.97 -3.73
C 0.31 0.49 -2.61
C 0.88 0.88 -1.25
O 1.69 1.79 -1.15
N 0.43 0.09 -0.24
C 0.76 0.15 1.12
C 1.68 1.07 1.65
C 1.95 1.06 3.01
C 1.32 0.15 3.86
C 0.42 -0.76 3.33
C -0.25 -1.73 4.22
O -1.06 -2.56 3.86
C 0.13 -0.76 1.97
H -2.97 0.19 -2.12
H -2.16 1.45 -3.08
H -1.83 1.29 -1.34
H -2.18 -1.49 -3.62
H -0.45 -1.70 -3.89
H -1.30 -0.32 -4.61
H 1.04 -0.17 -3.07
H 0.26 1.40 -3.21
H -0.25 -0.59 -0.54
H 2.16 1.77 0.99
H 2.66 1.77 3.41
H 1.54 0.14 4.92
H 0.04 -1.66 5.29
H -0.58 -1.49 1.58

Rotational constants (GHz): 1.002, 0.310, 0.248

CCCC(C)(C)C, C7H16:

23
CCCC(C)(C)C
C 1.00 1.49 -2.39
C 0.05 0.67 -1.53
C 0.64 0.38 -0.16
C -0.22 -0.44 0.81
C -0.51 -1.83 0.22
C 0.56 -0.62 2.11
C -1.54 0.27 1.11
H 1.21 2.45 -1.92
H 0.57 1.69 -3.38
H 1.94 0.97 -2.54
H -0.90 1.21 -1.43
H -0.18 -0.27 -2.04
H 0.88 1.34 0.33
H 1.59 -0.14 -0.29
H -1.14 -1.76 -0.67
H 0.42 -2.34 -0.05
H -1.03 -2.45 0.95
H -0.01 -1.21 2.83
H 1.51 -1.13 1.93
H 0.78 0.35 2.56
H -1.36 1.27 1.49
H -2.10 -0.28 1.86
H -2.16 0.35 0.22

Rotational constants (GHz): 4.093, 1.418, 1.400

C=C[C@H](OC/C=C\CC)c1ccco1, C12H16O2:

30
C=C[C@H](OC/C=C\CC)c1ccco1
C 2.14 0.41 2.92
C 0.82 0.36 2.74
C 0.18 0.33 1.39
O -0.74 1.42 1.36
C -1.26 1.67 0.06
C -0.25 2.33 -0.82
C 0.26 1.85 -1.96
C -0.04 0.54 -2.62
C 1.24 -0.26 -2.86
C -0.52 -0.97 1.14
C -0.35 -1.95 0.21
C -1.32 -2.96 0.52
C -2.00 -2.51 1.60
O -1.52 -1.30 1.99
H 2.57 0.42 3.91
H 2.82 0.45 2.08
H 0.14 0.32 3.59
H 0.94 0.44 0.62
H -1.65 0.75 -0.38
H -2.11 2.34 0.22
H 0.10 3.29 -0.46
H 1.00 2.46 -2.47
H -0.74 -0.04 -2.03
H -0.52 0.73 -3.59
H 1.74 -0.47 -1.91
H 1.02 -1.21 -3.35
H 1.94 0.30 -3.48
H 0.38 -1.95 -0.58
H -1.48 -3.89 -0.00
H -2.81 -2.91 2.18

Rotational constants (GHz): 0.780, 0.528, 0.418